**Effects of one substituent (calculated, isolated molecules, 298.15 K, ±1.9 kJ/mol)**

Bond dissociation enthalpy

| substituent | molecule | product | bond dissociation enthalpy (kJ/mol) |
| --- | --- | --- | --- |
| 4-nitrophenyl | N#CCC(CN)c1ccc([N+](=O)[O-])cc1 | N#CC[CH]c1ccc([N+](=O)[O-])cc1 + [CH2]N | 302 |
| ethynyl | C#CC(CN)CC#N | C#C[CH]CC#N + [CH2]N | 307 |
| 4-pyridyl | N#CCC(CN)c1ccncc1 | N#CC[CH]c1ccncc1 + [CH2]N | 307 |
| amino | N#CCC(N)CN | N#CC[CH]N + [CH2]N | 324 |
| dimethylphosphino | CP(C)C(CN)CC#N | CP(C)[CH]CC#N + [CH2]N | 327 |
| hydroxy | N#CCC(O)CN | N#CC[CH]O + [CH2]N | 350 |
| H | N#CCCCN | [CH2]CC#N + [CH2]N | 354 |

| substituent | molecule | product | bond dissociation enthalpy (kJ/mol) |
| --- | --- | --- | --- |
| trimethylsilyl | C[Si](C)(C)C1CCO1 | C[Si](C)(C)C1C[CH]O1 + [H] | 394 |
| silyl | [SiH3]C1CCO1 | [SiH3]C1C[CH]O1 + [H] | 396 |
| H | C1COC1 | [CH]1CCO1 + [H] | 397 |
| dimethylamino | CN(C)C1CCO1 | CN(C)C1C[CH]O1 + [H] | 398 |
| tert-butyl | CC(C)(C)C1CCO1 | CC(C)(C)C1C[CH]O1 + [H] | 398 |
| isopropyl | CC(C)C1CCO1 | CC(C)C1C[CH]O1 + [H] | 398 |
| dimethylphosphino | CP(C)C1CCO1 | CP(C)C1C[CH]O1 + [H] | 398 |
| allyl | C=CCC1CCO1 | C=CCC1C[CH]O1 + [H] | 399 |
| cyclopropyl | C1CC(C2CC2)O1 | [CH]1CC(C2CC2)O1 + [H] | 399 |
| 2-oxopropyl | CC(=O)CC1CCO1 | CC(=O)CC1C[CH]O1 + [H] | 399 |
| propynyl | CC#CC1CCO1 | CC#CC1C[CH]O1 + [H] | 399 |
| 4-methoxyphenyl | COc1ccc(C2CCO2)cc1 | COc1ccc(C2C[CH]O2)cc1 + [H] | 399 |
| vinyl | C=CC1CCO1 | C=CC1C[CH]O1 + [H] | 399 |
| 4-methylphenyl | Cc1ccc(C2CCO2)cc1 | Cc1ccc(C2C[CH]O2)cc1 + [H] | 400 |
| isopropenyl | C=C(C)C1CCO1 | C=C(C)C1C[CH]O1 + [H] | 400 |
| amino | NC1CCO1 | NC1C[CH]O1 + [H] | 400 |
| phenyl | c1ccc(C2CCO2)cc1 | [CH]1CC(c2ccccc2)O1 + [H] | 400 |
| propargyl | C#CCC1CCO1 | C#CCC1C[CH]O1 + [H] | 400 |
| aminomethyl | NCC1CCO1 | NCC1C[CH]O1 + [H] | 400 |
| 4-chlorophenyl | Clc1ccc(C2CCO2)cc1 | Clc1ccc(C2C[CH]O2)cc1 + [H] | 400 |
| ethynyl | C#CC1CCO1 | C#CC1C[CH]O1 + [H] | 400 |
| methoxymethyl | COCC1CCO1 | COCC1C[CH]O1 + [H] | 401 |
| 4-(trifluoromethyl)phenyl | FC(F)(F)c1ccc(C2CCO2)cc1 | FC(F)(F)c1ccc(C2C[CH]O2)cc1 + [H] | 401 |
| chloromethyl | ClCC1CCO1 | ClCC1C[CH]O1 + [H] | 401 |
| 4-cyanophenyl | N#Cc1ccc(C2CCO2)cc1 | N#Cc1ccc(C2C[CH]O2)cc1 + [H] | 401 |
| hydroxymethyl | OCC1CCO1 | OCC1C[CH]O1 + [H] | 401 |
| 2-thienyl | c1csc(C2CCO2)c1 | [CH]1CC(c2cccs2)O1 + [H] | 401 |
| 4-nitrophenyl | O=[N+]([O-])c1ccc(C2CCO2)cc1 | O=[N+]([O-])c1ccc(C2C[CH]O2)cc1 + [H] | 401 |
| fluoromethyl | FCC1CCO1 | FCC1C[CH]O1 + [H] | 402 |
| 2-furyl | c1coc(C2CCO2)c1 | [CH]1CC(c2ccco2)O1 + [H] | 402 |
| acetamido | CC(=O)NC1CCO1 | CC(=O)NC1C[CH]O1 + [H] | 402 |
| carbamoyl | NC(=O)C1CCO1 | NC(=O)C1C[CH]O1 + [H] | 403 |
| methoxy | COC1CCO1 | COC1C[CH]O1 + [H] | 404 |
| difluoromethyl | FC(F)C1CCO1 | FC(F)C1C[CH]O1 + [H] | 405 |
| trifluoromethyl | FC(F)(F)C1CCO1 | FC(F)(F)C1C[CH]O1 + [H] | 406 |
| carboxy | O=C(O)C1CCO1 | O=C(O)C1C[CH]O1 + [H] | 407 |
| acetoxy | CC(=O)OC1CCO1 | CC(=O)OC1C[CH]O1 + [H] | 407 |
| chloro | ClC1CCO1 | ClC1C[CH]O1 + [H] | 409 |
| trifluoromethoxy | FC(F)(F)OC1CCO1 | FC(F)(F)OC1C[CH]O1 + [H] | 410 |
| bromo | BrC1CCO1 | BrC1C[CH]O1 + [H] | 411 |

Proton affinity

| substituent | molecule | product | proton affinity (kJ/mol) |
| --- | --- | --- | --- |
| difluoromethyl | O=C(O)Cc1nccc(C(F)F)n1 | O=C(O)Cc1nc(C(F)F)cc[nH+]1 | 912 |
| cyanomethyl | N#CCc1ccnc(CC(=O)O)n1 | N#CCc1cc[nH+]c(CC(=O)O)n1 | 918 |
| bromo | O=C(O)Cc1nccc(Br)n1 | O=C(O)Cc1nc(Br)cc[nH+]1 | 923 |
| H | O=C(O)Cc1ncccn1 | O=C(O)Cc1nccc[nH+]1 | 932 |
| 2-oxopropyl | CC(=O)Cc1ccnc(CC(=O)O)n1 | CC(=O)Cc1cc[nH+]c(CC(=O)O)n1 | 951 |
| methoxy | COc1ccnc(CC(=O)O)n1 | COc1cc[nH+]c(CC(=O)O)n1 | 958 |
| aminomethyl | NCc1ccnc(CC(=O)O)n1 | NCc1cc[nH+]c(CC(=O)O)n1 | 960 |
| 4-aminophenyl | Nc1ccc(-c2ccnc(CC(=O)O)n2)cc1 | Nc1ccc(-c2cc[nH+]c(CC(=O)O)n2)cc1 | 988 |